Conformers of COC[C@H]1O[C@H]1[S@@](C)=O, computed (isolated molecules, atoms numbered as in the SMILES, hydrogens last, machine-learned potential, ±0.1 kcal/mol)

conformer,shape,ΔE (kcal/mol)
1,C1-O2-C3-C4 -178°; O2-C3-C4-O5 -147°; O5-C6-S7-C8 163°,0.00
2,C1-O2-C3-C4 -177°; O2-C3-C4-O5 97°; O5-C6-S7-C8 -58°,0.09
3,C1-O2-C3-C4 -73°; O2-C3-C4-O5 95°; O5-C6-S7-C8 -59°,0.13
4,C1-O2-C3-C4 91°; O2-C3-C4-O5 -52°; O5-C6-S7-C8 145°,0.91
5,C1-O2-C3-C4 -70°; O2-C3-C4-O5 91°; O5-C6-S7-C8 159°,1.17